Conformers, computed (gas phase, atoms numbered as in the SMILES, hydrogens last, ±0.004 eV)

CC(C)c1cc(CNc2ccnnc2C(C)(C)C)co1

conformer,shape,ΔE (eV)
1,C1-C2-C4-C5 3°; C5-C6-C7-N8 -178°; C6-C7-N8-C9 70°; C7-N8-C9-C10 12°; N13-C14-C15-C16 120°,0.000
2,C1-C2-C4-C5 119°; C5-C6-C7-N8 43°; C6-C7-N8-C9 60°; C7-N8-C9-C10 17°; N13-C14-C15-C16 -117°,0.004
3,C1-C2-C4-C5 115°; C5-C6-C7-N8 -53°; C6-C7-N8-C9 -61°; C7-N8-C9-C10 -21°; N13-C14-C15-C16 -119°,0.022
4,C1-C2-C4-C5 -120°; C5-C6-C7-N8 -63°; C6-C7-N8-C9 -64°; C7-N8-C9-C10 -22°; N13-C14-C15-C16 116°,0.029
5,C1-C2-C4-C5 116°; C5-C6-C7-N8 -61°; C6-C7-N8-C9 77°; C7-N8-C9-C10 22°; N13-C14-C15-C16 121°,0.030

CC(C)c1cc(Cl)cc(C(C)(C)C[N+](=O)[O-])c1

conformer,shape,ΔE (eV)
1,C1-C2-C4-C5 -62°; C8-C9-C10-C11 -8°; C9-C10-C13-N14 178°; C10-C13-N14-O15 -90°,0.000
2,C1-C2-C4-C5 -123°; C8-C9-C10-C11 -7°; C9-C10-C13-N14 176°; C10-C13-N14-O15 87°,0.002
3,C1-C2-C4-C5 116°; C8-C9-C10-C11 175°; C9-C10-C13-N14 179°; C10-C13-N14-O15 91°,0.003
4,C1-C2-C4-C5 118°; C8-C9-C10-C11 -176°; C9-C10-C13-N14 61°; C10-C13-N14-O15 86°,0.017
5,C1-C2-C4-C5 -63°; C8-C9-C10-C11 176°; C9-C10-C13-N14 -61°; C10-C13-N14-O15 92°,0.021

CC(C)c1cc(Cl)cc(OC(=O)c2noc3c2NC[C@@H]3CO)c1

conformer,shape,ΔE (eV)
1,C1-C2-C4-C5 -62°; C8-C9-O10-C11 126°; C9-O10-C11-O12 1°; O10-C11-C13-N14 8°; C19-C20-C21-O22 -58°,0.000
2,C1-C2-C4-C5 -122°; C8-C9-O10-C11 58°; C9-O10-C11-O12 -1°; O10-C11-C13-N14 -9°; C19-C20-C21-O22 68°,0.001
3,C1-C2-C4-C5 -114°; C8-C9-O10-C11 79°; C9-O10-C11-O12 1°; O10-C11-C13-N14 8°; C19-C20-C21-O22 -58°,0.005
4,C1-C2-C4-C5 94°; C8-C9-O10-C11 54°; C9-O10-C11-O12 -2°; O10-C11-C13-N14 -10°; C19-C20-C21-O22 68°,0.017
5,C1-C2-C4-C5 122°; C8-C9-O10-C11 127°; C9-O10-C11-O12 1°; O10-C11-C13-N14 -173°; C19-C20-C21-O22 -58°,0.027

CC(C)c1cc(Cl)ccc1C(=O)O

conformer,shape,ΔE (eV)
1,C1-C2-C4-C5 37°; C9-C10-C11-O12 155°; C10-C11-O13-H24 178°,0.000
2,C1-C2-C4-C5 -42°; C9-C10-C11-O12 29°; C10-C11-O13-H24 178°,0.057
3,C1-C2-C4-C5 130°; C9-C10-C11-O12 144°; C10-C11-O13-H24 177°,0.115
4,C1-C2-C4-C5 -135°; C9-C10-C11-O12 45°; C10-C11-O13-H24 178°,0.175
5,C1-C2-C4-C5 83°; C9-C10-C11-O12 -135°; C10-C11-O13-H24 8°,0.210

CC(C)c1cc(Cl)ccc1N

conformer,shape,ΔE (eV)
1,C1-C2-C4-C5 98°; C9-C10-N11-H22 -20°,0.000
2,C1-C2-C4-C5 -120°; C9-C10-N11-H22 -151°,0.076

CC(C)c1cc(F)ccc1S(=O)(=O)[C@@H]1CNCc2cccnc21

conformer,shape,ΔE (eV)
1,C1-C2-C4-C5 59°; C9-C10-S11-O12 5°; C10-S11-C14-C15 175°; hydrogen bond N16-H···O12 2.20 Å,0.000
2,C1-C2-C4-C5 -32°; C9-C10-S11-O12 -25°; C10-S11-C14-C15 179°; hydrogen bond N16-H···O13 2.21 Å,0.041
3,C1-C2-C4-C5 72°; C9-C10-S11-O12 -134°; C10-S11-C14-C15 -80°; hydrogen bond N16-H···O13 2.13 Å,0.096
4,C1-C2-C4-C5 61°; C9-C10-S11-O12 136°; C10-S11-C14-C15 178°,0.110
5,C1-C2-C4-C5 40°; C9-C10-S11-O12 12°; C10-S11-C14-C15 56°,0.159